**Reaction enthalpies from bond strengths, calculated (gas phase, 298.15 K, bond dissociation enthalpies in kJ/mol, ±2 kJ/mol)**

CCN1CCC(CO)CC1 + CCl -> C + OCC1CCN(CCCl)CC1: ΔH -16.7 kJ/mol
  broken: H-C in CCN1CCC(CO)CC1 422.3, C-Cl in CCl 349.7
  formed: H-C in C 438.0, C-Cl in OCC1CCN(CCCl)CC1 350.7